Geometry and vibrations (computed, gas phase, Å, at the energy minimum)

**CC(=O)CCNC(=O)CB(O)O, C6H12BNO4**

24
C6H12BNO4
O -0.2628 -2.1527 2.8413
C 1.1275 -2.1456 0.6795
H -2.4262 3.0792 -1.6256
H 1.8359 1.8065 -1.2959
C -0.8800 1.5962 -1.7067
H -2.8959 1.4978 -1.0296
N 1.3134 0.0342 -0.3812
H -0.6928 1.6859 0.4178
H -1.0035 -4.3213 2.0973
B 0.0895 -2.7830 1.6983
H -2.7195 1.7511 -2.7810
H 2.1145 -2.5165 0.9743
C -2.3233 2.0092 -1.8043
O -0.3386 0.9468 -2.5777
C 1.2843 1.4819 -0.4168
C 1.1886 -0.6446 0.7761
H 0.1868 -1.2899 2.8714
H 1.7897 1.8452 0.4740
O 1.1365 -0.0615 1.8618
C -0.1351 2.0208 -0.4603
H 1.2073 -0.4558 -1.2514
H 0.9588 -2.4869 -0.3409
O -0.4211 -4.0108 1.4006
H -0.1341 3.1137 -0.4212

Vibrational wavenumbers, cm⁻¹: 19, 40, 47, 72, 97, 102, 116, 193, 234, 305, 315, 340, 403, 432, 454, 479, 509, 533, 600, 611, 657, 720, 778, 808, 826, 848, 893, 910, 964, 980, 1027, 1036, 1100, 1118, 1145, 1160, 1202, 1211, 1233, 1298, 1343, 1389, 1397, 1410, 1410, 1445, 1452, 1463, 1474, 1477, 1486, 1567, 1694, 1767, 3036, 3036, 3046, 3077, 3091, 3107, 3116, 3145, 3166, 3596, 3652, 3854
Zero-point energy: 5.301 eV
Entropy at 298.15 K (vibrations below 60 cm^-1 counted as 60): 487.2 J/(mol K)
Rotational constants (GHz): 1.471, 0.438, 0.404

**NN[C@](O)(Cc1nocc1NO)Nc1cscn1, C8H12N6O3S**

30
C8H12N6O3S
H 1.8125 -1.0909 1.2533
H 1.5367 2.7314 -0.0306
C 1.9349 0.5738 -1.7909
N -0.6851 -1.0987 0.1515
H 1.6418 2.3771 -2.5957
H -4.0575 -3.9094 0.6849
H -3.0068 0.4705 0.8920
N 0.0710 2.3321 1.0504
O 2.6210 -1.4134 -2.4846
H -0.6401 3.0515 1.1154
N 1.4605 1.8965 -1.7238
H -0.1216 -1.9291 0.0336
O 2.2064 2.6254 -0.7384
C -3.0213 -0.6021 0.8333
H -0.3765 1.2736 -0.5667
N -2.3245 -2.7690 0.3824
H 0.2295 2.0410 2.0121
H 2.6012 0.1119 -3.8724
C 2.3998 -0.1369 -2.8457
H 1.9879 0.6581 1.1302
C -0.0197 -0.0587 0.8896
H -1.1517 -0.1692 2.4470
S -4.4445 -1.5241 1.0867
N -0.5998 1.1970 0.4221
C -1.9987 -1.4377 0.4635
C -3.5804 -2.9425 0.6784
N 2.3234 -1.5487 -1.1359
C 1.4959 -0.2102 0.6970
C 1.9066 -0.3767 -0.7263
O -0.2010 -0.1226 2.2878

Vibrational wavenumbers, cm⁻¹: 38, 51, 54, 81, 110, 142, 163, 196, 232, 239, 259, 270, 289, 302, 336, 358, 372, 429, 433, 459, 492, 504, 540, 601, 613, 624, 663, 697, 715, 724, 733, 752, 802, 814, 819, 834, 836, 879, 886, 892, 905, 935, 957, 973, 989, 1023, 1035, 1087, 1123, 1144, 1152, 1171, 1224, 1242, 1251, 1289, 1293, 1317, 1333, 1359, 1389, 1411, 1453, 1479, 1486, 1502, 1539, 1543, 1580, 1588, 1662, 1666, 3084, 3140, 3234, 3272, 3279, 3428, 3458, 3475, 3527, 3536, 3566, 3755
Zero-point energy: 6.267 eV
Entropy at 298.15 K (vibrations below 60 cm^-1 counted as 60): 534.4 J/(mol K)
Rotational constants (GHz): 0.687, 0.231, 0.198

**CCS(=O)(=O)NCOC, C4H11NO3S**

20
C4H11NO3S
C 0.8894 -1.0254 1.9792
H 1.6982 -1.7516 1.9393
C -0.2587 -1.4488 1.0820
O -0.2829 1.4490 -0.2121
H 1.8096 -0.1560 -0.8212
H -1.3367 3.0199 0.5001
S 0.2441 -1.7412 -0.5932
H 1.2673 -0.0480 1.6845
H -0.8607 0.4333 -1.9184
H 0.5791 1.4727 -2.0825
H -1.0455 -0.6995 1.0353
O 1.3310 -2.6657 -0.5699
C -1.1345 2.5501 -0.4568
H 0.5413 -0.9511 3.0075
H -2.0762 2.2256 -0.9075
H -0.6907 -2.4014 1.3899
N 0.8790 -0.3404 -1.1632
C 0.0438 0.7873 -1.4194
O -0.9390 -1.9858 -1.3529
H -0.6580 3.2769 -1.1207

Vibrational wavenumbers, cm⁻¹: 49, 69, 94, 123, 199, 210, 219, 262, 285, 328, 381, 419, 477, 530, 560, 594, 733, 776, 845, 985, 1002, 1070, 1089, 1099, 1134, 1172, 1188, 1193, 1237, 1276, 1292, 1326, 1395, 1416, 1424, 1453, 1466, 1487, 1503, 1507, 1514, 1516, 1527, 3004, 3023, 3053, 3063, 3073, 3081, 3129, 3134, 3150, 3151, 3601
Zero-point energy: 4.518 eV
Entropy at 298.15 K (vibrations below 60 cm^-1 counted as 60): 427.4 J/(mol K)
Rotational constants (GHz): 2.159, 0.999, 0.838

**CO/C(C[N+](=O)[O-])=N/CN(C)C, C6H13N3O3**

25
C6H13N3O3
H 2.0296 0.3584 -0.3469
C -0.6603 -2.8195 -1.9312
H -2.3256 1.3429 1.1424
O 2.4353 -0.2756 1.9684
H -1.2329 0.7881 2.4334
H 0.9006 2.9661 0.4832
H -1.5206 -2.7018 -1.2768
C -1.4292 0.7452 1.3640
N -0.2636 1.2358 0.6433
H 0.1479 2.7035 2.0594
H -0.8412 -2.2716 -2.8526
H -1.3759 1.5705 -1.1250
O 0.7166 -1.5701 1.6983
N -0.4973 -0.2942 -1.2152
H 0.3816 1.6144 -1.2871
H 2.5545 -1.3403 -0.4901
C 1.7452 -0.6756 -0.1975
C -0.4442 1.0949 -0.7903
O 0.5166 -2.3339 -1.2849
H -1.6206 -0.2893 1.0910
C 0.4819 -1.0429 -0.9244
H -0.4667 -3.8668 -2.1326
H -0.8334 3.2875 0.7017
C -0.0036 2.6228 0.9849
N 1.6054 -0.8483 1.2848

Vibrational wavenumbers, cm⁻¹: 50, 66, 90, 100, 108, 141, 193, 217, 244, 248, 253, 309, 343, 382, 393, 400, 444, 551, 596, 605, 712, 774, 866, 891, 938, 956, 1052, 1064, 1072, 1085, 1120, 1129, 1185, 1195, 1223, 1232, 1235, 1306, 1313, 1332, 1374, 1400, 1418, 1443, 1463, 1473, 1484, 1489, 1491, 1500, 1505, 1507, 1518, 1530, 1624, 1728, 2952, 2957, 2969, 3022, 3061, 3076, 3093, 3107, 3125, 3141, 3144, 3177, 3189
Zero-point energy: 5.664 eV
Entropy at 298.15 K (vibrations below 60 cm^-1 counted as 60): 473.7 J/(mol K)
Rotational constants (GHz): 1.172, 0.812, 0.594